Relaxed molecules, calculated positions (Å). Atoms in no particular order

{"atoms": ["F", "H", "F", "H", "C", "H", "C", "H", "H", "C", "H", "H", "C", "C", "H"],
 "positions": [[-1.783, 0.355, 2.039], [0.343, -1.55, 0.746], [0.388, 0.534, 2.219], [-1.406, 0.615, -0.519], [0.774, 0.638, -0.715], [-0.764, 1.966, 1.473], [-0.676, 0.88, 1.441], [0.186, -0.828, -2.229], [1.652, -1.342, -1.374], [-0.22, -1.177, -0.107], [1.608, 0.755, -0.025], [0.762, 1.468, -1.416], [-0.526, 0.327, 0.058], [0.715, -0.799, -1.278], [-1.057, -1.839, -0.308]]}

Bonds of each atom but hydrogen, with their lengths:
F1: C7 1.363
F3: C7 1.363
C5: H11 1.089, H12 1.086, C13 1.544, C14 1.544
C7: F1 1.363, F3 1.363, H6 1.090, C13 1.497
C10: H2 1.088, C13 1.544, C14 1.545, H15 1.086
C13: H4 1.091, C5 1.544, C7 1.497, C10 1.544
C14: C5 1.544, H8 1.089, H9 1.087, C10 1.545

SMILES: FC(F)C1CCC1

Atoms in the order of the SMILES: F1, C7, F3, C13, C5, C14, C10

---

{"atoms": ["C", "H", "H", "H", "H", "C", "H", "C", "C", "H", "H", "N", "H", "P", "H", "H", "H", "C", "C", "H", "H", "H", "O"],
 "positions": [[1.093, -0.928, -1.813], [0.605, -0.654, -2.759], [-3.473, -0.637, -0.194], [-0.913, -1.576, 2.844], [2.229, 0.49, 0.843], [-2.918, -0.637, 0.743], [1.085, 1.814, -2.076], [-0.578, 0.192, -0.471], [-0.482, -0.908, 2.099], [-1.178, 0.313, -1.388], [-0.655, 0.126, 2.402], [0.849, 0.073, -0.777], [-2.912, 0.374, 1.154], [-1.22, -1.276, 0.459], [2.757, 2.861, -0.544], [0.59, -1.096, 2.065], [0.706, -1.893, -1.491], [2.297, 1.906, -0.343], [1.4, 1.338, -1.152], [-3.436, -1.295, 1.438], [2.163, -1.011, -1.985], [-0.72, 1.087, 0.138], [2.708, 1.333, 0.811]]}

Bonds of each atom but hydrogen, with their lengths:
C1: H2 1.099, N12 1.461, H17 1.088, H21 1.087
C6: H3 1.089, H13 1.091, P14 1.836, H20 1.088
C8: H10 1.103, N12 1.464, P14 1.853, H22 1.092
C9: H4 1.089, H11 1.091, P14 1.836, H16 1.089
N12: C1 1.461, C8 1.464, C19 1.430
P14: C6 1.836, C8 1.853, C9 1.836
C18: H15 1.079, C19 1.335, O23 1.352
C19: H7 1.086, N12 1.430, C18 1.335
O23: H5 0.970, C18 1.352

Double bond: C18=C19

SMILES: CN(/C=C\O)CP(C)C

Atoms in the order of the SMILES: C1, N12, C19, C18, O23, C8, P14, C9, C6

---

{"atoms": ["H", "O", "H", "C", "C", "C", "C", "C", "H", "H", "N", "H", "N", "H", "H", "C", "C", "C", "H"],
 "positions": [[1.3, -0.759, 3.085], [-0.01, 0.876, 1.231], [0.942, -1.738, 1.66], [0.851, 1.434, -2.248], [-0.497, -0.479, -0.738], [-0.374, -0.627, -2.118], [0.496, -1.206, 2.501], [0.74, 1.593, -0.874], [1.166, 2.447, -0.367], [1.374, 2.18, -2.829], [-1.666, -0.079, 2.443], [-0.027, -1.927, 3.124], [-2.751, -0.003, 2.812], [0.382, 0.201, -3.946], [-1.029, -1.213, -0.149], [0.295, 0.323, -2.877], [0.067, 0.633, -0.128], [-0.449, -0.165, 2.018], [-0.813, -1.492, -2.595]]}

Bonds of each atom but hydrogen, with their lengths:
O2: C17 1.383, C18 1.377
C4: C8 1.388, H10 1.081, C16 1.393
C5: C6 1.393, H15 1.081, C17 1.388
C6: C5 1.393, C16 1.388, H19 1.081
C7: H1 1.090, H3 1.091, H12 1.087, C18 1.487
C8: C4 1.388, H9 1.081, C17 1.390
N11: N13 1.149, C18 1.292
N13: N11 1.149
C16: C4 1.393, C6 1.388, H14 1.079
C17: O2 1.383, C5 1.388, C8 1.390
C18: O2 1.377, C7 1.487, N11 1.292

Double bonds: N11=N13, N11=C18
Aromatic bonds: C4:C8, C4:C16, C5:C6, C5:C17, C6:C16, C8:C17

SMILES: CC(=[N+]=[N-])Oc1ccccc1

Atoms in the order of the SMILES: C7, C18, N11, N13, O2, C17, C8, C4, C16, C6, C5

---

{"atoms": ["H", "H", "H", "H", "H", "H", "C", "H", "O", "C", "C", "C", "C", "S", "O", "H"],
 "positions": [[-1.882, -0.148, -1.802], [1.627, 1.035, -0.565], [-0.059, -2.275, 0.921], [0.048, -2.281, -1.918], [2.003, -0.037, 0.826], [-0.275, 0.595, -1.752], [-0.334, -1.569, 0.154], [2.125, 1.737, 0.995], [-0.579, 2.335, 0.663], [-0.284, -1.56, -1.187], [-0.969, -0.201, 0.232], [1.594, 0.918, 0.514], [-0.904, -0.185, -1.326], [-0.07, 1.064, 1.092], [-0.076, 0.719, 2.485], [-1.969, -0.145, 0.666]]}

Bonds of each atom but hydrogen, with their lengths:
C7: H3 1.078, C10 1.342, C11 1.510
O9: S14 1.435
C10: H4 1.079, C7 1.342, C13 1.515
C11: C7 1.510, C13 1.559, S14 1.774, H16 1.092
C12: H2 1.086, H5 1.085, H8 1.088, S14 1.768
C13: H1 1.088, H6 1.089, C10 1.515, C11 1.559
S14: O9 1.435, C11 1.774, C12 1.768, O15 1.435
O15: S14 1.435

Double bonds: C7=C10, O9=S14, S14=O15

SMILES: CS(=O)(=O)[C@@H]1C=CC1

Atoms in the order of the SMILES: C12, S14, O15, O9, C11, C7, C10, C13

---

{"atoms": ["N", "H", "C", "C", "C", "H", "H", "H", "O", "H", "H", "C", "O", "H", "H", "O", "C", "C", "H"],
 "positions": [[2.242, 1.258, 1.799], [1.561, 1.996, 1.675], [1.684, -0.003, 1.377], [-1.969, -0.354, -0.294], [-0.078, -1.5, -1.476], [-2.396, -1.227, 0.186], [-1.668, 1.726, -0.176], [-1.929, -1.054, -2.327], [1.091, 0.903, -0.786], [-2.617, 0.96, 1.217], [-0.92, 0.365, -2.011], [1.142, -0.029, -0.034], [0.165, -2.427, -2.181], [0.862, -0.29, 2.035], [2.428, -0.795, 1.462], [0.736, -1.289, -0.357], [-2.09, 0.84, 0.281], [-1.27, -0.581, -1.602], [3.028, 1.505, 1.212]]}

Bonds of each atom but hydrogen, with their lengths:
N1: H2 1.012, C3 1.442, H19 1.012
C3: N1 1.442, C12 1.512, H14 1.091, H15 1.090
C4: H6 1.084, C17 1.331, C18 1.500
C5: O13 1.190, O16 1.400, C18 1.510
O9: C12 1.199
C12: C3 1.512, O9 1.199, O16 1.363
O13: C5 1.190
O16: C5 1.400, C12 1.363
C17: C4 1.331, H7 1.083, H10 1.081
C18: C4 1.500, C5 1.510, H8 1.088, H11 1.088

Double bonds: C4=C17, C5=O13, O9=C12

SMILES: C=CCC(=O)OC(=O)CN

Atoms in the order of the SMILES: C17, C4, C18, C5, O13, O16, C12, O9, C3, N1

---

{"atoms": ["N", "H", "H", "C", "H", "C", "C", "C", "C", "C", "H", "C", "H", "C", "C", "C", "H", "C", "H", "H", "C", "C", "H"],
 "positions": [[-3.284, -4.782, -0.784], [2.329, -0.075, -1.178], [-0.985, 3.674, 0.083], [0.097, 3.723, 0.214], [0.477, 4.387, -0.564], [0.671, 2.387, 0.037], [-2.445, -3.988, -0.7], [-1.405, -3.006, -0.596], [0.091, -1.69, 0.751], [0.125, -1.474, -1.643], [0.469, -1.403, 1.723], [0.622, -1.101, -0.395], [-1.324, -3.098, 1.547], [1.705, -0.053, -0.285], [0.638, 4.779, 2.604], [-0.916, -2.638, 0.659], [2.351, -0.28, 0.564], [0.397, 4.299, 1.528], [0.853, 5.201, 3.554], [0.53, -1.02, -2.536], [1.148, 1.29, -0.114], [-0.882, -2.421, -1.75], [-1.265, -2.712, -2.717]]}

Bonds of each atom but hydrogen, with their lengths:
N1: C7 1.158
C4: H3 1.091, H5 1.091, C6 1.465, C18 1.466
C6: C4 1.465, C21 1.206
C7: N1 1.158, C8 1.434
C8: C7 1.434, C16 1.396, C22 1.396
C9: H11 1.082, C12 1.394, C16 1.386
C10: C12 1.394, H20 1.081, C22 1.386
C12: C9 1.394, C10 1.394, C14 1.511
C14: H2 1.090, C12 1.511, H17 1.091, C21 1.464
C15: C18 1.203, H19 1.062
C16: C8 1.396, C9 1.386, H13 1.080
C18: C4 1.466, C15 1.203
C21: C6 1.206, C14 1.464
C22: C8 1.396, C10 1.386, H23 1.080

Triple bonds: N1#C7, C6#C21, C15#C18
Aromatic bonds: C8:C16, C8:C22, C9:C12, C9:C16, C10:C12, C10:C22

SMILES: C#CCC#CCc1ccc(C#N)cc1

Atoms in the order of the SMILES: C15, C18, C4, C6, C21, C14, C12, C10, C22, C8, C7, N1, C16, C9

---

{"atoms": ["H", "C", "N", "Cl", "C", "H", "H", "H", "H", "O", "C", "C", "H"],
 "positions": [[-1.055, 0.795, -3.001], [0.111, -0.086, 0.282], [-0.651, 0.193, -0.702], [1.949, -0.757, 2.754], [0.804, 0.519, 2.584], [0.292, -1.35, -1.819], [0.736, 1.146, 3.458], [-0.624, 1.555, 1.49], [0.81, -0.924, 0.256], [-0.391, 0.102, -3.023], [-0.561, -0.668, -1.863], [0.067, 0.723, 1.489], [-1.486, -1.25, -1.906]]}

Bonds of each atom but hydrogen, with their lengths:
C2: N3 1.275, H9 1.092, C12 1.454
N3: C2 1.275, C11 1.448
Cl4: C5 1.723
C5: Cl4 1.723, H7 1.078, C12 1.336
O10: H1 0.960, C11 1.403
C11: N3 1.448, H6 1.093, O10 1.403, H13 1.094
C12: C2 1.454, C5 1.336, H8 1.082

Double bonds: C2=N3, C5=C12

SMILES: OC/N=C/C=C\Cl

Atoms in the order of the SMILES: O10, C11, N3, C2, C12, C5, Cl4

---

{"atoms": ["C", "H", "C", "H", "C", "C", "O", "H", "H", "C", "H", "H", "H", "H", "H", "H", "C", "H", "C", "O", "H", "N", "H"],
 "positions": [[0.586, 0.294, -2.584], [-1.502, 0.697, 0.365], [0.207, 1.381, -1.582], [-0.336, -2.754, -2.705], [1.018, 0.105, 2.5], [-0.471, 0.664, 0.698], [-1.473, -0.883, -2.147], [0.481, 0.656, -3.61], [1.545, 0.909, 0.12], [-1.279, -0.667, 2.509], [1.615, 1.001, 2.341], [0.755, 2.29, -1.839], [1.507, -0.733, 1.982], [-0.854, 1.602, -1.69], [0.995, -0.111, 3.566], [-1.282, -0.675, 3.597], [-0.312, -0.907, -2.461], [-2.277, -0.408, 2.161], [0.504, 0.971, -0.171], [0.325, -2.054, -2.777], [1.62, -0.025, -2.461], [-0.331, 0.323, 2.035], [-1.041, -1.677, 2.153]]}

Bonds of each atom but hydrogen, with their lengths:
C1: C3 1.526, H8 1.093, C17 1.505, H21 1.089
C3: C1 1.526, H12 1.092, H14 1.089, C19 1.499
C5: H11 1.088, H13 1.100, H15 1.088, N22 1.443
C6: H2 1.084, C19 1.342, N22 1.387
O7: C17 1.203
C10: H16 1.088, H18 1.088, N22 1.450, H23 1.097
C17: C1 1.505, O7 1.203, O20 1.350
C19: C3 1.499, C6 1.342, H9 1.083
O20: H4 0.965, C17 1.350
N22: C5 1.443, C6 1.387, C10 1.450

Double bonds: C6=C19, O7=C17

SMILES: CN(C)/C=C/CCC(=O)O

Atoms in the order of the SMILES: C10, N22, C5, C6, C19, C3, C1, C17, O7, O20